Relaxed molecules, calculated positions (Å). Atoms in the order of the SMILES, hydrogens last

**C=C(C)[C@@H]1CCC=C1[SiH3]**

Angles: C1–C2–C3 122°, C1–C2–C4 121°, C3–C2–C4 117°, C2–C4–C5 114°, C2–C4–C8 111°, C5–C4–C8 103°, C4–C5–C6 106°, C5–C6–C7 103°, C6–C7–C8 113°, C4–C8–C7 111°, C4–C8–Si9 125°, C7–C8–Si9 125°

C1: at (2.332, -0.650, 1.047)
C2: at (1.404, -0.141, 0.234)
C3: at (1.603, 1.166, -0.475)
C4: at (0.093, -0.857, 0.006)
C5: at (-0.237, -1.115, -1.485)
C6: at (-1.262, -0.041, -1.890)
C7: at (-1.807, 0.417, -0.566)
C8: at (-1.090, -0.018, 0.479)
Si9: at (-1.430, 0.420, 2.246)
H10: at (3.268, -0.138, 1.224)
H11: at (2.176, -1.594, 1.554)
H12: at (1.555, 1.036, -1.557)
H13: at (0.822, 1.878, -0.203)
H14: at (2.570, 1.600, -0.227)
H15: at (0.138, -1.800, 0.556)
H16: at (-0.695, -2.100, -1.575)
H17: at (0.655, -1.110, -2.111)
H18: at (-2.037, -0.431, -2.551)
H19: at (-0.797, 0.799, -2.413)
H20: at (-2.675, 1.060, -0.485)
H21: at (-0.333, 1.230, 2.815)
H22: at (-2.687, 1.192, 2.311)
H23: at (-1.565, -0.801, 3.068)

**C=CCCS(N)(=O)=O**

Angles: C1–C2–C3 124°, C2–C3–C4 111°, C3–C4–S5 113°, C4–S5–N6 103°, C4–S5–O7 107°, C4–S5–O8 108°, N6–S5–O7 108°, N6–S5–O8 107°, O7–S5–O8 122°

C1: at (0.572, -1.888, 2.246)
C2: at (-0.374, -1.509, 1.389)
C3: at (-0.411, -0.173, 0.714)
C4: at (-0.268, -0.331, -0.795)
S5: at (-0.381, 1.197, -1.677)
N6: at (0.927, 2.037, -1.130)
O7: at (-0.170, 0.911, -3.060)
O8: at (-1.549, 1.886, -1.224)
H9: at (0.558, -2.867, 2.703)
H10: at (1.381, -1.222, 2.517)
H11: at (-1.172, -2.200, 1.139)
H12: at (0.395, 0.456, 1.092)
H13: at (-1.356, 0.331, 0.922)
H14: at (-1.070, -0.941, -1.215)
H15: at (0.687, -0.778, -1.071)
H16: at (1.589, 2.198, -1.876)
H17: at (0.641, 2.894, -0.678)

**CC[C@@H](Cl)c1ccc(C#N)cc1**

Angles: C1–C2–C3 112°, C2–C3–Cl4 109°, C2–C3–C5 113°, Cl4–C3–C5 110°, C3–C5–C6 120°, C3–C5–C12 121°, C6–C5–C12 119°, C5–C6–C7 121°, C6–C7–C8 119°, C7–C8–C9 120°, C7–C8–C11 120°, C9–C8–C11 120°, C8–C9–N10 180°, C8–C11–C12 120°, C5–C12–C11 121°

C1: at (0.811, -0.930, -2.386)
C2: at (-0.695, -0.777, -2.216)
C3: at (-1.051, 0.467, -1.414)
Cl4: at (-2.842, 0.649, -1.378)
C5: at (-0.510, 0.443, -0.012)
C6: at (0.469, 1.357, 0.369)
C7: at (1.025, 1.313, 1.641)
C8: at (0.593, 0.345, 2.545)
C9: at (1.164, 0.289, 3.860)
N10: at (1.628, 0.241, 4.921)
C11: at (-0.396, -0.571, 2.176)
C12: at (-0.940, -0.517, 0.905)
H13: at (1.037, -1.799, -3.000)
H14: at (1.241, -0.055, -2.874)
H15: at (1.308, -1.058, -1.425)
H16: at (-1.113, -1.650, -1.713)
H17: at (-1.182, -0.705, -3.187)
H18: at (-0.685, 1.354, -1.925)
H19: at (0.802, 2.109, -0.334)
H20: at (1.784, 2.021, 1.936)
H21: at (-0.730, -1.312, 2.887)
H22: at (-1.719, -1.214, 0.622)

**C=C/C=C(\C=C)C=O**

Angles: C1–C2–C3 122°, C2–C3–C4 127°, C3–C4–C5 123°, C3–C4–C7 114°, C5–C4–C7 122°, C4–C5–C6 127°, C4–C7–O8 126°

C1: at (-0.801, 0.154, 2.997)
C2: at (-0.813, 0.147, 1.656)
C3: at (0.391, -0.050, 0.879)
C4: at (0.504, -0.082, -0.474)
C5: at (-0.630, 0.081, -1.379)
C6: at (-0.592, 0.059, -2.718)
C7: at (1.885, -0.298, -0.961)
O8: at (2.238, -0.366, -2.117)
H9: at (0.119, 0.009, 3.547)
H10: at (-1.706, 0.306, 3.566)
H11: at (-1.749, 0.295, 1.137)
H12: at (1.301, -0.188, 1.456)
H13: at (-1.591, 0.230, -0.904)
H14: at (0.325, -0.086, -3.263)
H15: at (-1.509, 0.189, -3.276)
H16: at (2.625, -0.401, -0.146)

**CC(=O)OCC(=O)N(C)Cc1ccncc1**

Angles: C1–C2–O3 126°, C1–C2–O4 111°, O3–C2–O4 123°, C2–O4–C5 113°, O4–C5–C6 110°, C5–C6–O7 121°, C5–C6–N8 116°, O7–C6–N8 123°, C6–N8–C9 123°, C6–N8–C10 118°, C9–N8–C10 117°, N8–C10–C11 112°, C10–C11–C12 121°, C10–C11–C16 121°, C12–C11–C16 118°, C11–C12–C13 119°, C12–C13–N14 124°, C13–N14–C15 117°, N14–C15–C16 124°, C11–C16–C15 119°

C1: at (-2.990, -1.411, -3.150)
C2: at (-1.735, -1.387, -2.340)
O3: at (-1.642, -1.649, -1.167)
O4: at (-0.677, -1.012, -3.092)
C5: at (0.500, -0.791, -2.339)
C6: at (0.322, 0.448, -1.461)
O7: at (-0.626, 1.192, -1.625)
N8: at (1.279, 0.650, -0.517)
C9: at (2.319, -0.320, -0.224)
C10: at (1.051, 1.683, 0.476)
C11: at (0.511, 1.127, 1.772)
C12: at (-0.478, 0.147, 1.782)
C13: at (-0.949, -0.313, 3.006)
N14: at (-0.513, 0.127, 4.191)
C15: at (0.435, 1.066, 4.168)
C16: at (0.974, 1.589, 2.998)
H17: at (-3.758, -1.957, -2.615)
H18: at (-3.311, -0.381, -3.298)
H19: at (-2.807, -1.851, -4.127)
H20: at (0.727, -1.664, -1.732)
H21: at (1.296, -0.632, -3.065)
H22: at (2.720, -0.748, -1.139)
H23: at (1.963, -1.123, 0.425)
H24: at (3.133, 0.194, 0.284)
H25: at (1.989, 2.207, 0.663)
H26: at (0.339, 2.386, 0.047)
H27: at (-0.881, -0.258, 0.863)
H28: at (-1.718, -1.074, 3.036)
H29: at (0.785, 1.413, 5.132)
H30: at (1.747, 2.344, 3.049)

**CO[C@@](O)(CCO)CB(O)O**

Angles: C1–O2–C3 116°, O2–C3–O4 110°, O2–C3–C5 103°, O2–C3–C8 112°, O4–C3–C5 112°, O4–C3–C8 107°, C5–C3–C8 113°, C3–C5–C6 116°, C5–C6–O7 107°, C3–C8–B9 116°, C8–B9–O10 119°, C8–B9–O11 122°, O10–B9–O11 119°

C1: at (-2.892, -0.698, -0.141)
O2: at (-1.613, -1.227, -0.442)
C3: at (-0.515, -0.409, -0.099)
O4: at (-0.489, -0.197, 1.308)
C5: at (0.689, -1.228, -0.578)
C6: at (1.983, -1.004, 0.173)
O7: at (1.841, -1.629, 1.456)
C8: at (-0.598, 0.970, -0.745)
B9: at (0.511, 2.011, -0.317)
O10: at (1.050, 2.830, -1.264)
O11: at (0.911, 2.146, 0.978)
H12: at (-2.915, -0.268, 0.860)
H13: at (-3.198, 0.052, -0.872)
H14: at (-3.583, -1.534, -0.187)
H15: at (0.013, -0.919, 1.707)
H16: at (0.425, -2.282, -0.487)
H17: at (0.842, -1.023, -1.638)
H18: at (2.803, -1.473, -0.373)
H19: at (2.207, 0.056, 0.294)
H20: at (2.591, -1.384, 2.002)
H21: at (-0.639, 0.854, -1.827)
H22: at (-1.546, 1.426, -0.441)
H23: at (1.657, 3.463, -0.871)
H24: at (0.466, 1.468, 1.505)

**c1cc([C@@H]2[C@@H]3[C@H]2[C@H]3[C@@H]2CO2)ccn1**

Angles: C2–C1–N13 124°, C1–C2–C3 119°, C2–C3–C4 122°, C2–C3–C11 117°, C4–C3–C11 120°, C3–C4–C5 118°, C3–C4–C6 118°, C5–C4–C6 59°, C4–C5–C6 60°, C4–C5–C7 98°, C6–C5–C7 60°, C4–C6–C5 60°, C4–C6–C7 98°, C5–C6–C7 61°, C5–C7–C6 59°, C5–C7–C8 118°, C6–C7–C8 119°, C7–C8–C9 123°, C7–C8–O10 117°, C9–C8–O10 59°, C8–C9–O10 59°, C8–O10–C9 61°, C3–C11–C12 119°, C11–C12–N13 124°, C1–N13–C12 116°

C1: at (2.071, 2.044, 1.736)
C2: at (1.172, 1.297, 0.987)
C3: at (1.404, -0.066, 0.811)
C4: at (0.491, -0.934, 0.027)
C5: at (-0.190, -0.352, -1.174)
C6: at (-0.977, -0.627, 0.049)
C7: at (-1.358, -1.291, -1.229)
C8: at (-2.584, -0.846, -1.949)
C9: at (-3.267, 0.411, -1.653)
O10: at (-3.814, -0.834, -1.213)
C11: at (2.542, -0.598, 1.408)
C12: at (3.381, 0.235, 2.137)
N13: at (3.167, 1.540, 2.311)
H14: at (1.904, 3.104, 1.883)
H15: at (0.307, 1.777, 0.551)
H16: at (0.790, -1.979, -0.018)
H17: at (0.000, 0.566, -1.702)
H18: at (-1.530, 0.018, 0.707)
H19: at (-1.143, -2.353, -1.329)
H20: at (-2.694, -1.247, -2.951)
H21: at (-3.826, 0.907, -2.436)
H22: at (-2.894, 1.050, -0.864)
H23: at (2.775, -1.650, 1.308)
H24: at (4.271, -0.167, 2.605)

**Cc1ccc(/C=C/C=N/C=O)cc1**

Angles: C1–C2–C3 121°, C1–C2–C13 121°, C3–C2–C13 118°, C2–C3–C4 121°, C3–C4–C5 121°, C4–C5–C6 119°, C4–C5–C12 118°, C6–C5–C12 123°, C5–C6–C7 127°, C6–C7–C8 121°, C7–C8–N9 122°, C8–N9–C10 116°, N9–C10–O11 125°, C5–C12–C13 121°, C2–C13–C12 121°

C1: at (3.961, 1.754, 1.541)
C2: at (2.712, 1.075, 1.058)
C3: at (2.448, -0.254, 1.383)
C4: at (1.282, -0.873, 0.956)
C5: at (0.339, -0.184, 0.189)
C6: at (-0.871, -0.879, -0.235)
C7: at (-1.921, -0.353, -0.891)
C8: at (-3.057, -1.173, -1.237)
N9: at (-4.064, -0.699, -1.874)
C10: at (-5.131, -1.590, -2.080)
O11: at (-5.556, -2.363, -1.255)
C12: at (0.607, 1.150, -0.143)
C13: at (1.773, 1.762, 0.285)
H14: at (3.817, 2.153, 2.546)
H15: at (4.233, 2.584, 0.891)
H16: at (4.797, 1.059, 1.579)
H17: at (3.165, -0.811, 1.973)
H18: at (1.097, -1.908, 1.217)
H19: at (-0.915, -1.935, 0.019)
H20: at (-1.968, 0.690, -1.175)
H21: at (-3.028, -2.225, -0.941)
H22: at (-5.589, -1.481, -3.070)
H23: at (-0.094, 1.709, -0.747)
H24: at (1.964, 2.791, 0.011)